Bond dissociation enthalpy by substituent (computed, gas phase, 298.15 K, from a machine-learned potential, ±0.5 kcal/mol)

| substituent | molecule | product | bond dissociation enthalpy (kcal/mol) |
| --- | --- | --- | --- |
| silyl | COC(C[SiH3])(OC)P(C)C | C[O] + CO[C](C[SiH3])P(C)C | 81.9 |
| oxiranyl | COC(CC1CO1)(OC)P(C)C | C[O] + CO[C](CC1CO1)P(C)C | 82.2 |
| H | COC(C)(OC)P(C)C | C[O] + CO[C](C)P(C)C | 83.3 |
| hydroxy | COC(CO)(OC)P(C)C | C[O] + CO[C](CO)P(C)C | 82.2 |
| methoxy | COCC(OC)(OC)P(C)C | COC[C](OC)P(C)C + C[O] | 81.2 |
| acetamido | COC(CNC(C)=O)(OC)P(C)C | C[O] + CO[C](CNC(C)=O)P(C)C | 84.0 |
| chloromethyl | COC(CCCl)(OC)P(C)C | C[O] + CO[C](CCCl)P(C)C | 81.6 |
| cyclobutyl | COC(CC1CCC1)(OC)P(C)C | C[O] + CO[C](CC1CCC1)P(C)C | 82.5 |